Relaxed molecules, computed positions (Å). Atoms in the order of the SMILES, hydrogens last

CS[C@H](O)/C=C/C(=O)Cc1ccccc1

atom x y z
C1 -1.794 0.750 -1.345
S2 -2.824 2.006 -0.560
C3 -1.597 2.786 0.543
O4 -0.550 3.403 -0.165
C5 -1.045 1.767 1.475
C6 0.181 1.250 1.374
C7 0.599 0.121 2.241
O8 0.013 -0.178 3.262
C9 1.763 -0.700 1.716
C10 1.363 -1.327 0.402
C11 0.375 -2.314 0.383
C12 -0.054 -2.861 -0.820
C13 0.495 -2.423 -2.022
C14 1.479 -1.441 -2.012
C15 1.908 -0.896 -0.806
H16 -1.485 -0.014 -0.637
H17 -2.410 0.298 -2.120
H18 -0.919 1.205 -1.803
H19 -2.193 3.516 1.098
H20 -0.951 3.933 -0.858
H21 -1.725 1.381 2.224
H22 0.859 1.592 0.604
H23 2.627 -0.049 1.570
H24 2.008 -1.455 2.461
H25 -0.060 -2.647 1.317
H26 -0.817 -3.625 -0.821
H27 0.162 -2.848 -2.958
H28 1.914 -1.100 -2.941
H29 2.673 -0.130 -0.803

Double bonds: C5=C6, C7=O8
Aromatic bonds: C10:C11, C10:C15, C11:C12, C12:C13, C13:C14, C14:C15

F[C@H]1C[C@@H]1/C=C/c1ccc(Cl)cc1

atom x y z
F1 -0.960 4.725 0.849
C2 -1.085 3.369 0.737
C3 -1.966 2.848 -0.340
C4 -0.460 2.709 -0.451
C5 0.232 1.414 -0.288
C6 -0.368 0.218 -0.305
C7 0.280 -1.083 -0.111
C8 1.601 -1.220 0.332
C9 2.178 -2.471 0.489
C10 1.430 -3.609 0.206
Cl11 2.147 -5.171 0.402
C12 0.115 -3.506 -0.224
C13 -0.447 -2.245 -0.377
H14 -1.047 2.877 1.697
H15 -2.423 3.586 -0.979
H16 -2.565 1.977 -0.125
H17 0.006 3.410 -1.130
H18 1.304 1.476 -0.133
H19 -1.433 0.176 -0.503
H20 2.188 -0.344 0.570
H21 3.197 -2.572 0.833
H22 -0.454 -4.399 -0.434
H23 -1.472 -2.162 -0.714

Double bond: C5=C6
Aromatic bonds: C7:C8, C7:C13, C8:C9, C9:C10, C10:C12, C12:C13

C=C[C@H](S)OC(=O)CCC

atom x y z
C1 1.719 -2.967 -1.062
C2 1.791 -2.697 0.238
C3 0.967 -1.673 0.945
S4 -0.034 -2.518 2.203
O5 0.165 -0.984 -0.012
C6 -0.382 0.174 0.412
O7 -0.179 0.642 1.504
C8 -1.288 0.755 -0.640
C9 -1.630 2.214 -0.386
C10 -0.439 3.137 -0.602
H11 1.039 -2.437 -1.711
H12 2.351 -3.726 -1.497
H13 2.474 -3.240 0.879
H14 1.594 -0.949 1.462
H15 -0.297 -1.414 2.912
H16 -2.185 0.132 -0.641
H17 -0.816 0.615 -1.613
H18 -2.445 2.498 -1.052
H19 -1.997 2.317 0.635
H20 -0.711 4.177 -0.425
H21 0.374 2.885 0.077
H22 -0.069 3.058 -1.625

Double bonds: C1=C2, C6=O7

C=C[C@H](O/C=C/[SiH3])OC(C)=O

atom x y z
C1 -1.242 0.077 3.326
C2 -1.234 -0.727 2.267
C3 -0.707 -0.280 0.948
O4 -1.649 -0.605 -0.031
C5 -1.494 -0.035 -1.257
C6 -0.550 0.820 -1.666
Si7 -0.589 1.469 -3.393
O8 0.485 -1.018 0.639
C9 1.660 -0.357 0.730
C10 2.795 -1.255 0.347
O11 1.758 0.796 1.062
H12 -0.874 1.091 3.258
H13 -1.610 -0.259 4.284
H14 -1.589 -1.748 2.315
H15 -0.475 0.783 0.946
H16 -2.286 -0.378 -1.909
H17 0.232 1.138 -0.985
H18 0.637 1.100 -4.130
H19 -1.760 0.886 -4.080
H20 -0.695 2.941 -3.412
H21 3.733 -0.733 0.492
H22 2.767 -2.161 0.947
H23 2.684 -1.546 -0.696

Double bonds: C1=C2, C5=C6, C9=O11

C=CC[C@H](F)c1ccncc1

atom x y z
C1 -3.375 1.452 -0.917
C2 -2.262 1.708 -0.232
C3 -0.960 1.013 -0.478
C4 -0.453 0.287 0.760
F5 -0.204 1.235 1.746
C6 0.798 -0.497 0.487
C7 0.721 -1.732 -0.150
C8 1.895 -2.420 -0.425
N9 3.112 -1.970 -0.108
C10 3.170 -0.787 0.506
C11 2.056 -0.016 0.822
H12 -3.388 0.722 -1.715
H13 -4.300 1.969 -0.703
H14 -2.276 2.444 0.562
H15 -1.066 0.289 -1.287
H16 -0.186 1.727 -0.773
H17 -1.229 -0.375 1.150
H18 -0.235 -2.160 -0.423
H19 1.857 -3.383 -0.917
H20 4.161 -0.435 0.762
H21 2.167 0.930 1.332

Double bond: C1=C2
Aromatic bonds: C6:C7, C6:C11, C7:C8, C8:N9, N9:C10, C10:C11

C#CC[C@](O)(OC)P(C)C

atom x y z
C1 -2.364 -1.023 -2.586
C2 -1.851 -0.922 -1.500
C3 -1.188 -0.703 -0.217
C4 0.127 0.066 -0.412
O5 -0.059 1.183 -1.236
O6 0.998 -0.887 -0.986
C7 2.207 -0.366 -1.524
P8 0.896 0.761 1.161
C9 0.643 -0.671 2.284
C10 -0.446 1.875 1.728
H11 -2.825 -1.147 -3.534
H12 -1.852 -0.138 0.436
H13 -0.968 -1.658 0.255
H14 -0.604 0.903 -1.984
H15 2.757 -1.225 -1.894
H16 2.006 0.322 -2.343
H17 2.794 0.150 -0.765
H18 1.062 -0.421 3.258
H19 1.184 -1.532 1.895
H20 -0.407 -0.933 2.416
H21 -0.572 2.671 0.996
H22 -0.141 2.325 2.673
H23 -1.399 1.368 1.878

Triple bond: C1#C2

CN(C)CC(=O)/C=C(/O)C(F)F

atom x y z
C1 1.441 -1.296 -1.277
N2 0.440 -1.742 -0.321
C3 0.307 -3.188 -0.367
C4 -0.833 -1.107 -0.594
C5 -0.831 0.388 -0.314
O6 -1.456 1.141 -1.041
C7 -0.085 0.820 0.875
C8 -0.082 2.078 1.342
O9 0.642 2.390 2.431
C10 -0.823 3.232 0.707
F11 -1.083 4.152 1.689
F12 -0.020 3.849 -0.190
H13 1.563 -0.216 -1.217
H14 2.398 -1.761 -1.044
H15 1.167 -1.553 -2.312
H16 -0.417 -3.515 0.377
H17 -0.020 -3.547 -1.355
H18 1.268 -3.646 -0.137
H19 -1.589 -1.547 0.063
H20 -1.170 -1.242 -1.631
H21 0.493 0.071 1.398
H22 0.435 3.294 2.693
H23 -1.748 2.947 0.225

Double bonds: C5=O6, C7=C8

C=C/C=C\N(C)CS

atom x y z
C1 2.924 -0.763 -1.326
C2 1.786 -0.569 -0.641
C3 0.496 -0.457 -1.296
C4 -0.759 -0.266 -0.824
N5 -1.276 -0.155 0.454
C6 -2.555 0.527 0.560
C7 -0.414 0.032 1.578
S8 0.341 1.700 1.745
H9 3.875 -0.837 -0.821
H10 2.920 -0.852 -2.404
H11 1.861 -0.492 0.434
H12 0.538 -0.552 -2.374
H13 -1.541 -0.220 -1.571
H14 -3.032 0.249 1.498
H15 -2.442 1.614 0.533
H16 -3.196 0.216 -0.260
H17 -0.996 -0.082 2.491
H18 0.366 -0.722 1.580
H19 1.100 1.629 0.645

Double bonds: C1=C2, C3=C4